# Conformers, computed (gas phase, atoms numbered as in the SMILES, hydrogens last, machine-learned potential, ±0.004 eV)

## CO[C@@H]1C[C@@H]([N+](=O)[O-])C(=O)O1

{"conformer": "1", "shape": "C1-O2-C3-C4 -179°; C4-C5-N6-O7 46°", "energy_above_the_lowest_ev": 0.000}
{"conformer": "2", "shape": "C1-O2-C3-C4 -174°; C4-C5-N6-O7 -136°", "energy_above_the_lowest_ev": 0.040}
{"conformer": "3", "shape": "C1-O2-C3-C4 56°; C4-C5-N6-O7 47°", "energy_above_the_lowest_ev": 0.155}
{"conformer": "4", "shape": "C1-O2-C3-C4 -88°; C4-C5-N6-O7 45°", "energy_above_the_lowest_ev": 0.171}
{"conformer": "5", "shape": "C1-O2-C3-C4 64°; C4-C5-N6-O7 40°", "energy_above_the_lowest_ev": 0.186}

## CO[C@@H]1C[C@H]([N+](=O)[O-])C(=O)O1

{"conformer": "1", "shape": "C1-O2-C3-C4 177°; C4-C5-N6-O7 -116°", "energy_above_the_lowest_ev": 0.000}
{"conformer": "2", "shape": "C1-O2-C3-C4 -175°; C4-C5-N6-O7 -46°", "energy_above_the_lowest_ev": 0.013}
{"conformer": "3", "shape": "C1-O2-C3-C4 66°; C4-C5-N6-O7 135°", "energy_above_the_lowest_ev": 0.103}
{"conformer": "4", "shape": "C1-O2-C3-C4 -80°; C4-C5-N6-O7 48°", "energy_above_the_lowest_ev": 0.167}

## OCc1ccc(F)cn1

{"conformer": "1", "shape": "H10-O1-C2-C3 -2°; O1-C2-C3-C4 -179°; hydrogen bond O1-H···N9 1.98 Å", "energy_above_the_lowest_ev": 0.000}
{"conformer": "2", "shape": "H10-O1-C2-C3 -180°; O1-C2-C3-C4 0°", "energy_above_the_lowest_ev": 0.065}